# Calculated bonds broken and formed (isolated molecules, 298.15 K, bond dissociation enthalpies in kcal/mol, ±0.5 kcal/mol)

CC(=O)NC(O)C(=O)OCCl + methane, C → chloromethane, CCl + COC(=O)C(O)NC(C)=O
Broken: Cl-C in CC(=O)NC(O)C(=O)OCCl 80.8, C-H in methane, C 104.7
Formed: Cl-C in chloromethane, CCl 83.6, C-H in COC(=O)C(O)NC(C)=O 100.1
ΔH = 185.5 - 183.7 = 1.8 kcal/mol